Bond lengths and angles, computed (gas phase, atoms numbered as in the SMILES, hydrogens last)

**C=C(C)[C@H](O)[C@@H](O)C[S@](C)=O**

bond,length (Å)
C1=C2,1.335
C2-C3,1.499
C2-C4,1.504
C4-O5,1.414
C4-C6,1.529
C6-O7,1.415
C6-C8,1.523
C8-S9,1.803
S9-C10,1.791
S9=O11,1.494

angle,value (degrees)
C1-C2-C3,122.7
C1-C2-C4,120.1
C3-C2-C4,117.2
C2-C4-O5,108.6
C2-C4-C6,113.1
O5-C4-C6,108.8
C4-C6-O7,105.4
C4-C6-C8,111.8
O7-C6-C8,110.8
C6-C8-S9,108.7
C8-S9-C10,97.1
C8-S9-O11,106.1
C10-S9-O11,106.6

**C=C(C)[C@H](O)[C@@H](O)C[S@@](C)=O**

bond,length (Å)
C1=C2,1.335
C2-C3,1.499
C2-C4,1.505
C4-O5,1.415
C4-C6,1.535
C6-O7,1.417
C6-C8,1.526
C8-S9,1.808
S9-C10,1.790
S9=O11,1.495

angle,value (degrees)
C1-C2-C3,122.7
C1-C2-C4,120.2
C3-C2-C4,117.1
C2-C4-O5,108.8
C2-C4-C6,112.8
O5-C4-C6,108.0
C4-C6-O7,109.3
C4-C6-C8,114.3
O7-C6-C8,111.5
C6-C8-S9,111.1
C8-S9-C10,96.6
C8-S9-O11,105.6
C10-S9-O11,106.6

**C=C(C)[C@H](O)[C@@H](O)C[SiH3]**

bond,length (Å)
C1=C2,1.335
C2-C3,1.500
C2-C4,1.505
C4-O5,1.433
C4-C6,1.522
C6-O7,1.419
C6-C8,1.516
C8-Si9,1.878

angle,value (degrees)
C1-C2-C3,122.7
C1-C2-C4,119.9
C3-C2-C4,117.4
C2-C4-O5,111.0
C2-C4-C6,114.2
O5-C4-C6,104.6
C4-C6-O7,109.2
C4-C6-C8,113.1
O7-C6-C8,107.4
C6-C8-Si9,112.1

**C=C(C)[C@H](O)[C@H](O)Cc1ccc(N)cc1**

bond,length (Å)
C1=C2,1.333
C2-C3,1.501
C2-C4,1.502
C4-O5,1.412
C4-C6,1.530
C6-O7,1.424
C6-C8,1.527
C8-C9,1.503
C9:C10,1.395
C10:C11,1.391
C11:C12,1.394
C12-N13,1.397
C12:C14,1.397
C14:C15,1.387
C15:C9,1.396

angle,value (degrees)
C1-C2-C3,122.5
C1-C2-C4,121.8
C3-C2-C4,115.7
C2-C4-O5,110.4
C2-C4-C6,112.6
O5-C4-C6,109.8
C4-C6-O7,104.5
C4-C6-C8,113.0
O7-C6-C8,111.4
C6-C8-C9,111.4
C8-C9-C10,121.4
C8-C9-C15,121.0
C10-C9-C15,117.5
C9-C10-C11,121.5